# Bond dissociation enthalpies (calculated, isolated molecules, 298.15 K, some bonds left out, from a machine-learned potential, ±0.02 eV)

## NC(O)C(=O)OCCl

| bond | radicals formed | bond dissociation enthalpy (eV) |
| --- | --- | --- |
| O-H | NC([O])C(=O)OCCl + [H] | 4.732 |
| N-H | [NH]C(O)C(=O)OCCl + [H] | 4.464 |
| C-H | NC(O)C(=O)O[CH]Cl + [H] | 4.351 |
| C-O | NC(O)[C]=O + [O]CCl | 4.219 |
| C-C | N[CH]O + O=[C]OCCl | 3.835 |
| C-Cl | [CH2]OC(=O)C(N)O + [Cl] | 3.565 |
| C-O | N[CH]C(=O)OCCl + [OH] | 3.463 |
| C-H | N[C](O)C(=O)OCCl + [H] | 3.320 |
| C-N | [NH2] + O=C([CH]O)OCCl | 3.245 |

## NC(O)C(=O)OCS

| bond | radicals formed | bond dissociation enthalpy (eV) |
| --- | --- | --- |
| O-H | NC([O])C(=O)OCS + [H] | 4.717 |
| N-H | [NH]C(O)C(=O)OCS + [H] | 4.458 |
| C-O | NC(O)[C]=O + [O]CS | 4.360 |
| C-H | NC(O)C(=O)O[CH]S + [H] | 4.211 |
| C-C | N[CH]O + O=[C]OCS | 3.843 |
| S-H | NC(O)C(=O)OC[S] + [H] | 3.808 |
| C-O | N[CH]C(=O)OCS + [OH] | 3.429 |
| C-H | N[C](O)C(=O)OCS + [H] | 3.341 |
| C-N | [NH2] + O=C([CH]O)OCS | 3.258 |
| C-S | [CH2]OC(=O)C(N)O + [SH] | 3.237 |

## NC(O)C(=O)OCc1ccccc1

| bond | radicals formed | bond dissociation enthalpy (eV) |
| --- | --- | --- |
| C-H | NC(O)C(=O)OCc1[c]cccc1 + [H] | 4.900 |
| C-H | NC(O)C(=O)OCc1c[c]ccc1 + [H] | 4.892 |
| C-H | NC(O)C(=O)OCc1cc[c]cc1 + [H] | 4.892 |
| O-H | NC([O])C(=O)OCc1ccccc1 + [H] | 4.729 |
| N-H | [NH]C(O)C(=O)OCc1ccccc1 + [H] | 4.457 |
| C-C | [CH2]OC(=O)C(N)O + [c]1ccccc1 | 4.444 |
| C-O | NC(O)[C]=O + [O]Cc1ccccc1 | 4.411 |
| C-C | N[CH]O + O=[C]OCc1ccccc1 | 3.820 |
| C-H | NC(O)C(=O)O[CH]c1ccccc1 + [H] | 3.770 |
| C-O | N[CH]C(=O)OCc1ccccc1 + [OH] | 3.479 |
| C-H | N[C](O)C(=O)OCc1ccccc1 + [H] | 3.407 |
| C-N | [NH2] + O=C([CH]O)OCc1ccccc1 | 3.281 |

## NC(S)C(=O)OCBr

| bond | radicals formed | bond dissociation enthalpy (eV) |
| --- | --- | --- |
| N-H | [NH]C(S)C(=O)OCBr + [H] | 4.381 |
| C-H | NC(S)C(=O)O[CH]Br + [H] | 4.254 |
| C-O | NC(S)[C]=O + [O]CBr | 4.132 |
| S-H | NC([S])C(=O)OCBr + [H] | 3.815 |
| C-C | N[CH]S + O=[C]OCBr | 3.555 |
| C-H | N[C](S)C(=O)OCBr + [H] | 3.401 |
| C-N | [NH2] + O=C([CH]S)OCBr | 3.038 |
| C-Br | [CH2]OC(=O)C(N)S + [Br] | 2.912 |
| C-S | N[CH]C(=O)OCBr + [SH] | 2.278 |

## NC(S)C(=O)OCC(=O)O

| bond | radicals formed | bond dissociation enthalpy (eV) |
| --- | --- | --- |
| O-H | NC(S)C(=O)OCC([O])=O + [H] | 4.835 |
| C-O | NC(S)C(=O)OC[C]=O + [OH] | 4.733 |
| N-H | [NH]C(S)C(=O)OCC(=O)O + [H] | 4.395 |
| C-O | NC(S)[C]=O + [O]CC(=O)O | 4.392 |
| C-H | NC(S)C(=O)O[CH]C(=O)O + [H] | 4.042 |
| C-C | [CH2]OC(=O)C(N)S + O=[C]O | 3.918 |
| S-H | NC([S])C(=O)OCC(=O)O + [H] | 3.820 |
| C-C | N[CH]S + O=[C]OCC(=O)O | 3.644 |
| C-H | N[C](S)C(=O)OCC(=O)O + [H] | 3.446 |
| C-N | [NH2] + O=C(O)COC(=O)[CH]S | 3.118 |
| C-S | N[CH]C(=O)OCC(=O)O + [SH] | 2.379 |

## NC(S)C(=O)OCC1CC1

| bond | radicals formed | bond dissociation enthalpy (eV) |
| --- | --- | --- |
| C-H | NC(S)C(=O)OCC1[CH]C1 + [H] | 4.682 |
| C-H | NC(S)C(=O)OC[C]1CC1 + [H] | 4.635 |
| N-H | [NH]C(S)C(=O)OCC1CC1 + [H] | 4.339 |
| C-O | NC(S)[C]=O + [O]CC1CC1 | 4.335 |
| C-C | [CH2]OC(=O)C(N)S + [CH]1CC1 | 4.306 |
| C-H | NC(S)C(=O)O[CH]C1CC1 + [H] | 4.177 |
| S-H | NC([S])C(=O)OCC1CC1 + [H] | 3.773 |
| C-C | N[CH]S + O=[C]OCC1CC1 | 3.541 |
| C-H | N[C](S)C(=O)OCC1CC1 + [H] | 3.398 |
| C-N | [NH2] + O=C([CH]S)OCC1CC1 | 3.103 |
| C-S | N[CH]C(=O)OCC1CC1 + [SH] | 2.393 |